## Computed electron affinities of radicals (gas phase, 298.15 K, machine-learned potential, ±0.02 eV)

radical: anion; electron affinity (eV)
- [CH2]C(=O)OCCCS: [CH2-]C(=O)OCCCS; 2.154
- CC(=O)OCCC[S]: CC(=O)OCCC[S-]; 2.216